Isomers, calculated (isolated molecules, 298.15 K)

**C15H25N3O2 (±0.3 kcal/mol)**

isomer,relative enthalpy (kcal/mol)
NC(=O)[C@@H]1CCO[C@@H](/N=N/[C@H]2CC[C@@H]3CCC[C@H]3C2)C1,0.0
NC(=O)[C@@H]1CCO[C@@H](/N=N/[C@H]2CC[C@@H]3CCC[C@@H]3C2)C1,3.0
NC(=O)[C@@H]1CCO[C@@H](/N=N/[C@@H]2CC[C@@H]3CCC[C@H]3C2)C1,5.9

**C12H14N8O3 (±0.3 kcal/mol)**

isomer,relative enthalpy (kcal/mol)
NN/C(=C\c1n[nH]nc1[N+](=O)[O-])CO[C@@H]1Cc2ccnnc2C1,0.0
NN/C(=C/c1n[nH]nc1[N+](=O)[O-])CO[C@@H]1Cc2ccnnc2C1,1.0

**C9H5N5 (±0.6 kcal/mol)**

isomer,relative enthalpy (kcal/mol)
c1nnc2c(ccc3cncnc32)n1,0.0
c1cc2cnc3cnncc3c2nn1,21.9
c1ccc2nc3nnncc3nc2c1,22.2

**C10H13NO (±0.2 kcal/mol)**

isomer,relative enthalpy (kcal/mol)
CC/N=C/c1ccc(OC)cc1,0.0
CC/N=C\c1ccc(OC)cc1,6.0

**C9H13N2O2PS (±0.2 kcal/mol)**

isomer,relative enthalpy (kcal/mol)
CP(C)[C@@H]1COC[C@H]1C(=O)c1nncs1,0.0
CP(C)[C@@H]1COC[C@@H]1C(=O)c1nncs1,1.0

**C5H11BNO2P (±0.5 kcal/mol)**

isomer,relative enthalpy (kcal/mol)
CP(C)[C@@H](C#N)CB(O)O,0.0
CP(C)/C=C/C=N/B(O)O,6.9
CP(C)/N=C/C=C/B(O)O,13.5

**C13H24N2 (±0.2 kcal/mol)**

isomer,relative enthalpy (kcal/mol)
C1CC[C@@]23CNCC[C@H]2CCNC[C@H]3C1,0.0
C1CC[C@@]23CNCC[C@@H]2CCNC[C@H]3C1,1.9
C1CC[C@@]23CNCC[C@@H]2CCNC[C@@H]3C1,2.8
C1CC[C@@]23CNCC[C@H]2CCNC[C@@H]3C1,2.9

**C16H14F2 (±0.8 kcal/mol)**

isomer,relative enthalpy (kcal/mol)
FC(F)/C=C/c1cccc(Cc2ccccc2)c1,0.0
Fc1ccc([C@@H]2CC[C@H]2c2ccc(F)cc2)cc1,11.0